## Bond dissociation enthalpies, computed (gas phase, 298.15 K, some bonds left out, from a machine-learned potential, ±0.02 eV)

### CN(C)C(O)(O)CO

bond	radicals formed	bond dissociation enthalpy (eV)
C-N	[CH3] + C[N]C(O)(O)CO	3.497
C-N	C[N]C + OC[C](O)O	3.631
C-C	CN(C)[C](O)O + [CH2]O	3.718
C-H	[CH2]N(C)C(O)(O)CO + [H]	4.022
C-H	CN(C)C(O)(O)[CH]O + [H]	4.173
C-O	[CH2]C(O)(O)N(C)C + [OH]	4.211
C-O	CN(C)[C](O)CO + [OH]	4.379
O-H	CN(C)C(O)(O)C[O] + [H]	4.599
O-H	CN(C)C([O])(O)CO + [H]	4.607

### CN(C)C(O)(O)CP(C)C

bond	radicals formed	bond dissociation enthalpy (eV)
C-P	C[P]CC(O)(O)N(C)C + [CH3]	3.276
C-P	[CH2]C(O)(O)N(C)C + C[P]C	3.282
C-N	[CH3] + C[N]C(O)(O)CP(C)C	3.491
C-N	C[N]C + CP(C)C[C](O)O	3.572
C-C	CN(C)[C](O)O + [CH2]P(C)C	3.615
C-H	[CH2]N(C)C(O)(O)CP(C)C + [H]	4.014
C-H	CN(C)C(O)(O)[CH]P(C)C + [H]	4.212
C-H	[CH2]P(C)CC(O)(O)N(C)C + [H]	4.289
C-O	CN(C)[C](O)CP(C)C + [OH]	4.344
O-H	CN(C)C([O])(O)CP(C)C + [H]	4.596

### COC(=O)C(C)(O)O

bond	radicals formed	bond dissociation enthalpy (eV)
C-C	COC(=O)[C](O)O + [CH3]	3.307
C-O	COC(=O)[C](C)O + [OH]	3.657
C-C	CO[C]=O + C[C](O)O	3.832
C-H	[CH2]OC(=O)C(C)(O)O + [H]	4.341
C-O	C[O] + CC(O)(O)[C]=O	4.378
C-H	[CH2]C(O)(O)C(=O)OC + [H]	4.480
O-H	COC(=O)C(C)([O])O + [H]	4.667

### COC(=O)CC(C)(O)O

bond	radicals formed	bond dissociation enthalpy (eV)
C-C	[CH2]C(=O)OC + C[C](O)O	3.784
C-C	COC(=O)C[C](O)O + [CH3]	3.831
C-O	[CH3] + CC(O)(O)CC([O])=O	3.905
C-C	CO[C]=O + [CH2]C(C)(O)O	4.222
C-H	COC(=O)[CH]C(C)(O)O + [H]	4.248
C-O	COC(=O)C[C](C)O + [OH]	4.322
C-H	[CH2]OC(=O)CC(C)(O)O + [H]	4.334
C-O	C[O] + CC(O)(O)C[C]=O	4.431
C-H	[CH2]C(O)(O)CC(=O)OC + [H]	4.491
O-H	COC(=O)CC(C)([O])O + [H]	4.726

### COC(=O)CC(O)(O)C(N)=O

bond	radicals formed	bond dissociation enthalpy (eV)
C-C	[CH2]C(=O)OC + NC(=O)[C](O)O	3.320
C-C	COC(=O)C[C](O)O + N[C]=O	3.654
C-O	COC(=O)C[C](O)C(N)=O + [OH]	3.866
C-O	[CH3] + NC(=O)C(O)(O)CC([O])=O	3.938
C-C	CO[C]=O + [CH2]C(O)(O)C(N)=O	4.202
C-H	COC(=O)[CH]C(O)(O)C(N)=O + [H]	4.276
C-H	[CH2]OC(=O)CC(O)(O)C(N)=O + [H]	4.344
C-O	C[O] + NC(=O)C(O)(O)C[C]=O	4.441
C-N	COC(=O)CC(O)(O)[C]=O + [NH2]	4.445
O-H	COC(=O)CC([O])(O)C(N)=O + [H]	4.665
N-H	COC(=O)CC(O)(O)C([NH])=O + [H]	5.007

### COC(=O)CC(O)(O)N(C)C

bond	radicals formed	bond dissociation enthalpy (eV)
C-N	C[N]C(O)(O)CC(=O)OC + [CH3]	3.533
C-N	COC(=O)C[C](O)O + C[N]C	3.537
C-C	[CH2]C(=O)OC + CN(C)[C](O)O	3.711
C-O	[CH3] + CN(C)C(O)(O)CC([O])=O	3.901
C-H	[CH2]N(C)C(O)(O)CC(=O)OC + [H]	4.116
C-C	CO[C]=O + [CH2]C(O)(O)N(C)C	4.211
C-H	COC(=O)[CH]C(O)(O)N(C)C + [H]	4.271
C-O	COC(=O)C[C](O)N(C)C + [OH]	4.319
C-H	[CH2]OC(=O)CC(O)(O)N(C)C + [H]	4.336
C-O	C[O] + CN(C)C(O)(O)C[C]=O	4.432
O-H	COC(=O)CC([O])(O)N(C)C + [H]	4.577

### COC(=O)CC(O)O

bond	radicals formed	bond dissociation enthalpy (eV)
C-C	[CH2]C(=O)OC + O[CH]O	3.880
C-O	[CH3] + [O]C(=O)CC(O)O	3.909
C-H	COC(=O)C[C](O)O + [H]	4.098
C-C	CO[C]=O + [CH2]C(O)O	4.195
C-H	COC(=O)[CH]C(O)O + [H]	4.273
C-O	COC(=O)C[CH]O + [OH]	4.307
C-H	[CH2]OC(=O)CC(O)O + [H]	4.336
C-O	C[O] + O=[C]CC(O)O	4.429
O-H	COC(=O)CC([O])O + [H]	4.710

### COC(C)(O)O

bond	radicals formed	bond dissociation enthalpy (eV)
C-O	[CH3] + CC([O])(O)O	3.814
C-C	CO[C](O)O + [CH3]	3.926
C-O	C[O] + C[C](O)O	4.045
C-H	[CH2]OC(C)(O)O + [H]	4.205
C-O	CO[C](C)O + [OH]	4.466
C-H	[CH2]C(O)(O)OC + [H]	4.512
O-H	COC(C)([O])O + [H]	4.827